## Bond strengths, computed (gas phase, 298.15 K, ±0.02 eV)

### COCNC(=O)c1cccc(C(N)=O)c1

bond: radicals formed | bond dissociation enthalpy (eV)
- C-O: C[O] + [CH2]NC(=O)c1cccc(C(N)=O)c1 | 3.555
- C-O: [CH3] + NC(=O)c1cccc(C(=O)NC[O])c1 | 3.672
- C-H: CO[CH]NC(=O)c1cccc(C(N)=O)c1 + [H] | 4.079
- C-N: [CH2]OC + [NH]C(=O)c1cccc(C(N)=O)c1 | 4.123
- C-H: [CH2]OCNC(=O)c1cccc(C(N)=O)c1 + [H] | 4.217
- C-N: COC[NH] + NC(=O)c1cccc([C]=O)c1 | 4.219
- C-N: COCNC(=O)c1cccc([C]=O)c1 + [NH2] | 4.284
- C-C: COCNC(=O)c1c[c]ccc1 + N[C]=O | 4.381
- C-C: COCN[C]=O + NC(=O)c1c[c]ccc1 | 4.400
- N-H: COC[N]C(=O)c1cccc(C(N)=O)c1 + [H] | 4.661
- C-H: COCNC(=O)c1[c]ccc(C(N)=O)c1 + [H] | 4.809
- N-H: COCNC(=O)c1cccc(C([NH])=O)c1 + [H] | 4.809
- C-H: COCNC(=O)c1cc[c]c(C(N)=O)c1 + [H] | 4.820
- C-H: COCNC(=O)c1[c]c(C(N)=O)ccc1 + [H] | 4.852
- C-H: COCNC(=O)c1c[c]cc(C(N)=O)c1 + [H] | 4.906

### CC(=O)Oc1ccc2nc(N)[nH]c2c1

- C-O: C[C]=O + Nc1nc2ccc([O])cc2[nH]1 | 3.077
- N-H: CC(=O)Oc1ccc2c(c1)[N]C(N)=N2 + [H] | 3.741
- N-H: CC(=O)Oc1ccc2nc([NH])[nH]c2c1 + [H] | 3.760
- C-C: [CH3] + Nc1nc2ccc(O[C]=O)cc2[nH]1 | 4.044
- C-H: [CH2]C(=O)Oc1ccc2nc(N)[nH]c2c1 + [H] | 4.268
- C-O: CC([O])=O + Nc1nc2cc[c]cc2[nH]1 | 4.337
- C-N: CC(=O)Oc1ccc2n[c][nH]c2c1 + [NH2] | 4.843
- C-H: CC(=O)Oc1[c]c2[nH]c(N)nc2cc1 + [H] | 4.937
- C-H: CC(=O)Oc1[c]cc2nc(N)[nH]c2c1 + [H] | 4.973
- C-H: CC(=O)Oc1c[c]c2nc(N)[nH]c2c1 + [H] | 4.975

### O=C1CCC(Cc2ccccc2)CC1CO

- C-C: O=C1CC[CH]CC1CO + [CH2]c1ccccc1 | 3.373
- C-C: O=C1[CH]CC(Cc2ccccc2)CC1 + [CH2]O | 3.493
- C-H: O=C1CCC([CH]c2ccccc2)CC1CO + [H] | 3.847
- C-H: O=C1CCC(Cc2ccccc2)C[C]1CO + [H] | 3.898
- C-H: O=C1[CH]CC(Cc2ccccc2)CC1CO + [H] | 3.973
- C-H: O=C1CCC(Cc2ccccc2)CC1[CH]O + [H] | 4.121
- C-O: [CH2]C1CC(Cc2ccccc2)CCC1=O + [OH] | 4.199
- C-H: O=C1CC[C](Cc2ccccc2)CC1CO + [H] | 4.251
- C-H: O=C1C[CH]C(Cc2ccccc2)CC1CO + [H] | 4.296
- C-H: O=C1CCC(Cc2ccccc2)[CH]C1CO + [H] | 4.304
- C-C: [CH2]C1CCC(=O)C(CO)C1 + [c]1ccccc1 | 4.504
- O-H: [O]CC1CC(Cc2ccccc2)CCC1=O + [H] | 4.647
- C-H: O=C1CCC(Cc2[c]cccc2)CC1CO + [H] | 4.873
- C-H: O=C1CCC(Cc2c[c]ccc2)CC1CO + [H] | 4.882
- C-H: O=C1CCC(Cc2cc[c]cc2)CC1CO + [H] | 4.900

### C#Cc1cscc1C(F)(F)F

- C-C: C#Cc1[c]csc1 + F[C](F)F | 4.889
- C-H: C#Cc1[c]scc1C(F)(F)F + [H] | 5.177
- C-H: C#Cc1cs[c]c1C(F)(F)F + [H] | 5.181
- C-F: C#Cc1cscc1[C](F)F + [F] | 5.231
- C-H: [C]#Cc1cscc1C(F)(F)F + [H] | 5.698
- C-C: [C]#C + FC(F)(F)c1[c]csc1 | 6.168

### OCCC1CC1

- C-C: [CH2]O + [CH2]C1CC1 | 3.646
- C-O: [OH] + [CH2]CC1CC1 | 4.102
- C-H: O[CH]CC1CC1 + [H] | 4.102
- C-H: OC[CH]C1CC1 + [H] | 4.234
- C-C: [CH2]CO + [CH]1CC1 | 4.293
- O-H: [O]CCC1CC1 + [H] | 4.564
- C-H: OCC[C]1CC1 + [H] | 4.601
- C-H: OCCC1[CH]C1 + [H] | 4.717

### COC(=O)C1CCC(CN)CC1

- C-C: COC(=O)C1CC[CH]CC1 + [CH2]N | 3.547
- C-N: [CH2]C1CCC(C(=O)OC)CC1 + [NH2] | 3.711
- C-O: [CH3] + NCC1CCC(C([O])=O)CC1 | 3.781
- C-H: COC(=O)[C]1CCC(CN)CC1 + [H] | 3.950
- C-H: COC(=O)C1CCC([CH]N)CC1 + [H] | 3.997
- C-C: CO[C]=O + NCC1CC[CH]CC1 | 4.035
- C-H: COC(=O)C1CC[C](CN)CC1 + [H] | 4.236
- N-H: COC(=O)C1CCC(C[NH])CC1 + [H] | 4.300
- C-H: [CH2]OC(=O)C1CCC(CN)CC1 + [H] | 4.302
- C-H: COC(=O)C1C[CH]C(CN)CC1 + [H] | 4.310
- C-H: COC(=O)C1[CH]CC(CN)CC1 + [H] | 4.320
- C-O: C[O] + NCC1CCC([C]=O)CC1 | 4.337

### BrC1CCC(C2CCC2)C1

- C-Br: [Br] + [CH]1CCC(C2CCC2)C1 | 3.001
- C-C: BrC1C[CH]CC1 + [CH]1CCC1 | 3.799
- C-H: BrC1[CH]CC(C2CCC2)C1 + [H] | 4.052
- C-H: BrC1[CH]C(C2CCC2)CC1 + [H] | 4.074
- C-H: BrC1CC[C](C2CCC2)C1 + [H] | 4.101
- C-H: Br[C]1CCC(C2CCC2)C1 + [H] | 4.154
- C-H: BrC1C[CH]C(C2CCC2)C1 + [H] | 4.205
- C-H: BrC1CCC([C]2CCC2)C1 + [H] | 4.271
- C-H: BrC1CCC(C2C[CH]C2)C1 + [H] | 4.334
- C-H: BrC1CCC(C2[CH]CC2)C1 + [H] | 4.356

### FC(F)(F)CN=C=S

- C-N: [CH2]C(F)(F)F + [N]=C=S | 3.111
- C-C: F[C](F)F + [CH2]N=C=S | 3.764
- C-H: FC(F)(F)[CH]N=C=S + [H] | 3.966
- C-F: [F] + F[C](F)CN=C=S | 5.516